Geometry, computed (isolated molecules, Å, at the energy minimum)

19
C5H11NOS
C -1.0817 -1.9015 -2.0052
H 0.1420 -0.8364 0.6838
H -0.6341 1.2438 -2.1546
H -1.7842 -1.3891 -2.6589
H -0.7931 -2.8575 -2.4352
C 1.5889 1.2967 1.6799
C -0.4745 0.0195 0.9830
H 2.2379 0.4701 1.3870
C -0.4490 0.5857 -1.3041
H 2.0744 1.8323 2.4935
H -1.5006 -2.0420 -1.0099
S 0.4205 -0.9120 -1.8849
C 0.2181 0.7874 2.0987
N -0.7617 0.9145 -0.1299
H -0.4204 1.6212 2.3922
H 1.5073 1.9762 0.8325
H -1.4344 -0.3612 1.3361
H 0.3102 0.1268 2.9621
O 0.8343 -0.5746 -3.2661

Structure: CCC/N=C\[S@@](C)=O